**Effects of one substituent (calculated, isolated molecules, 298.15 K, ±0.5 kcal/mol)**

**Deprotonation enthalpy**

| substituent | molecule | product | deprotonation enthalpy (kcal/mol) |
| --- | --- | --- | --- |
| acetyl | CC(=O)c1nc2ccc(C(C)(C)C)cc2[nH]1 | CC(=O)c1nc2ccc(C(C)(C)C)cc2[n-]1 | 338.0 |
| hydroxy | CC(C)(C)c1ccc2nc(O)[nH]c2c1 | CC(C)(C)c1ccc2nc(O)[n-]c2c1 | 338.7 |
| ethyl | CCc1nc2ccc(C(C)(C)C)cc2[nH]1 | CCc1nc2ccc(C(C)(C)C)cc2[n-]1 | 341.6 |
| cyclopropyl | CC(C)(C)c1ccc2nc(C3CC3)[nH]c2c1 | CC(C)(C)c1ccc2nc(C3CC3)[n-]c2c1 | 340.8 |
| amino | CC(C)(C)c1ccc2nc(N)[nH]c2c1 | CC(C)(C)c1ccc2nc(N)[n-]c2c1 | 340.2 |
| trifluoromethyl | CC(C)(C)c1ccc2nc(C(F)(F)F)[nH]c2c1 | CC(C)(C)c1ccc2nc(C(F)(F)F)[n-]c2c1 | 329.2 |
| ethynyl | C#Cc1nc2ccc(C(C)(C)C)cc2[nH]1 | C#Cc1nc2ccc(C(C)(C)C)cc2[n-]1 | 335.8 |
| tert-butyl | CC(C)(C)c1ccc2nc(C(C)(C)C)[nH]c2c1 | CC(C)(C)c1ccc2nc(C(C)(C)C)[n-]c2c1 | 340.3 |
| methoxy | COc1nc2ccc(C(C)(C)C)cc2[nH]1 | COc1nc2ccc(C(C)(C)C)cc2[n-]1 | 340.6 |
| nitro | CC(C)(C)c1ccc2nc([N+](=O)[O-])[nH]c2c1 | CC(C)(C)c1ccc2nc([N+](=O)[O-])[n-]c2c1 | 325.5 |
| mercapto | CC(C)(C)c1ccc2nc(S)[nH]c2c1 | CC(C)(C)c1ccc2nc(S)[n-]c2c1 | 334.8 |
| aminomethyl | CC(C)(C)c1ccc2nc(CN)[nH]c2c1 | CC(C)(C)c1ccc2nc(CN)[n-]c2c1 | 340.3 |

| substituent | molecule | product | deprotonation enthalpy (kcal/mol) |
| --- | --- | --- | --- |
| nitro | O=[N+]([O-])CC(O)CC1CC1 | O=[N+]([O-])CC([O-])CC1CC1 | 357.7 |
| methylsulfonyl | CS(=O)(=O)CC(O)CC1CC1 | CS(=O)(=O)CC([O-])CC1CC1 | 355.0 |
| hydroxy | OCC(O)CC1CC1 | [O-]C(CO)CC1CC1 | 362.5 |
| acetoxy | CC(=O)OCC(O)CC1CC1 | CC(=O)OCC([O-])CC1CC1 | 367.6 |
| dimethylamino | CN(C)CC(O)CC1CC1 | CN(C)CC([O-])CC1CC1 | 372.4 |
| methoxycarbonyl | COC(=O)CC(O)CC1CC1 | COC(=O)CC([O-])CC1CC1 | 369.3 |
| methoxy | COCC(O)CC1CC1 | COCC([O-])CC1CC1 | 372.8 |
| vinyl | C=CCC(O)CC1CC1 | C=CCC([O-])CC1CC1 | 371.9 |
| fluoro | OC(CF)CC1CC1 | [O-]C(CF)CC1CC1 | 367.4 |
| aminomethyl | NCCC(O)CC1CC1 | NCCC([O-])CC1CC1 | 369.7 |
| acetamido | CC(=O)NCC(O)CC1CC1 | CC(=O)NCC([O-])CC1CC1 | 359.5 |
| chloro | OC(CCl)CC1CC1 | [O-]C(CCl)CC1CC1 | 363.7 |

**Proton affinity**

| substituent | molecule | product | proton affinity (kcal/mol) |
| --- | --- | --- | --- |
| propynyl | CC#CC1CC(=O)OC1=O | CC#CC1CC(=O)OC1=[OH+] | 190.8 |
| cyano | N#CC1CC(=O)OC1=O | N#CC1CC(=O)OC1=[OH+] | 177.0 |
| chloromethyl | O=C1CC(CCl)C(=O)O1 | O=C1CC(CCl)C(=[OH+])O1 | 189.2 |
| cyclopropyl | O=C1CC(C2CC2)C(=O)O1 | O=C1CC(C2CC2)C(=[OH+])O1 | 193.2 |
| 4-chlorophenyl | O=C1CC(c2ccc(Cl)cc2)C(=O)O1 | O=C1CC(c2ccc(Cl)cc2)C(=[OH+])O1 | 191.7 |
| 4-nitrophenyl | O=C1CC(c2ccc([N+](=O)[O-])cc2)C(=O)O1 | O=C1CC(c2ccc([N+](=O)[O-])cc2)C(=[OH+])O1 | 187.1 |
| phenoxy | O=C1CC(Oc2ccccc2)C(=O)O1 | O=C1CC(Oc2ccccc2)C(=[OH+])O1 | 190.8 |
| vinyl | C=CC1CC(=O)OC1=O | C=CC1CC(=O)OC1=[OH+] | 190.4 |
| methoxymethyl | COCC1CC(=O)OC1=O | COCC1CC(=O)OC1=[OH+] | 197.6 |
| ethynyl | C#CC1CC(=O)OC1=O | C#CC1CC(=O)OC1=[OH+] | 187.1 |
| bromo | O=C1CC(Br)C(=O)O1 | O=C1CC(Br)C(=[OH+])O1 | 185.0 |
| mercapto | O=C1CC(S)C(=O)O1 | O=C1CC(S)C(=[OH+])O1 | 187.3 |